Reaction thermochemistry, computed (gas phase, 298.15 K, machine-learned potential, ±3 kJ/mol):

reaction: type | heat of reaction (kJ/mol)
- OC1CCNC(F)C1 + ClCl → OC1CCNC(F)(Cl)C1 + Cl: chlorination of a saturated carbon | -152
- OC1CCNC(F)C1 → FC1CC=CCN1 + O: loss of water | 30
- C=CC(=O)COc1ccccc1 + C#N → C=CC(O)(C#N)COc1ccccc1: addition of hydrogen cyanide to the carbonyl group | -45
- C=CC(=O)COc1ccccc1 + [H][H] → C=CC(O)COc1ccccc1: hydrogenation of the C=O bond | -68